## Enthalpies of homolysis of CSCOC(=O)NC[N+](=O)[O-], computed (isolated molecules, 298.15 K, ±0.02 eV)

bond: radicals formed; enthalpy of homolysis (eV)
C-N: [CH2]NC(=O)OCSC + O=[N+][O-]; 2.403
C-S: C[S] + [CH2]OC(=O)NC[N+](=O)[O-]; 3.130
C-S: [CH3] (methyl radical) + O=C(NC[N+](=O)[O-])OC[S]; 3.174
C-O: [CH2]SC + [O]C(=O)NC[N+](=O)[O-]; 3.612
C-H: CSCOC(=O)N[CH][N+](=O)[O-] + [H] (hydrogen atom); 3.858
C-H: [CH2]SCOC(=O)NC[N+](=O)[O-] + [H] (hydrogen atom); 4.091
C-H: CS[CH]OC(=O)NC[N+](=O)[O-] + [H] (hydrogen atom); 4.113
C-N: CSCOC([NH])=O + [CH2][N+](=O)[O-]; 4.204
C-O: CSC[O] + O=[C]NC[N+](=O)[O-]; 4.293
C-N: CSCO[C]=O + [NH]C[N+](=O)[O-]; 4.366
N-H: CSCOC(=O)[N]C[N+](=O)[O-] + [H] (hydrogen atom); 4.834